Conformers (calculated, isolated molecules, atoms numbered as in the SMILES, hydrogens last, machine-learned potential, ±0.1 kcal/mol)

**C#C[C@]1(C)CCCNC1**

| conformer | shape | energy above the lowest (kcal/mol) |
| --- | --- | --- |
| 1 | C2 on C3 axial; C4 on C3 equatorial | 0.00 |
| 2 | C2 on C3 axial; C4 on C3 equatorial | 1.48 |
| 3 | differs in other angles | 6.52 |

**C[S@](=O)[C@H](O)C(=O)CN**

| conformer | shape | energy above the lowest (kcal/mol) |
| --- | --- | --- |
| 1 | C1-S2-C4-O5 -66°; S2-C4-O5-H14 -106°; S2-C4-C6-O7 107°; C4-C6-C8-N9 -25°; C6-C8-N9-H17 83°; hydrogen bond O5-H···O7 1.97 Å; hydrogen bond N9-H···O3 2.10 Å | 0.00 |
| 2 | C1-S2-C4-O5 -63°; S2-C4-O5-H14 -105°; S2-C4-C6-O7 105°; C4-C6-C8-N9 173°; C6-C8-N9-H17 44°; hydrogen bond O5-H···O7 1.99 Å | 1.08 |
| 3 | C1-S2-C4-O5 74°; S2-C4-O5-H14 32°; S2-C4-C6-O7 -58°; C4-C6-C8-N9 179°; C6-C8-N9-H17 53°; hydrogen bond O5-H···O3 1.95 Å | 1.84 |
| 4 | C1-S2-C4-O5 -63°; S2-C4-O5-H14 -105°; S2-C4-C6-O7 105°; C4-C6-C8-N9 -174°; C6-C8-N9-H17 -27°; hydrogen bond O5-H···O7 1.99 Å | 2.09 |

**CC[C@]1(C#C[C@]2(OC)O[C@H]2NO)C[C@@H]1NS(=O)(=O)[C@@H]1CCCNC1**

| conformer | shape | energy above the lowest (kcal/mol) |
| --- | --- | --- |
| 1 | C1-C2-C3-C4 64°; C5-C6-O7-C8 -59°; O9-C10-N11-O12 -69°; C10-N11-O12-H35 55°; C13-C14-N15-S16 -148°; S16 on C19 equatorial | 0.00 |
| 2 | C1-C2-C3-C4 -52°; C5-C6-O7-C8 -62°; O9-C10-N11-O12 -78°; C10-N11-O12-H35 -125°; C13-C14-N15-S16 -161°; S16 on C19 axial | 1.09 |
| 3 | C1-C2-C3-C4 -53°; C5-C6-O7-C8 -60°; O9-C10-N11-O12 -69°; C10-N11-O12-H35 55°; C13-C14-N15-S16 -162°; S16 on C19 equatorial | 1.20 |
| 4 | C1-C2-C3-C4 -58°; C5-C6-O7-C8 61°; O9-C10-N11-O12 -81°; C10-N11-O12-H35 -125°; C13-C14-N15-S16 111°; S16 on C19 equatorial | 2.10 |
| 5 | C1-C2-C3-C4 62°; C5-C6-O7-C8 67°; O9-C10-N11-O12 -89°; C10-N11-O12-H35 112°; C13-C14-N15-S16 88°; S16 on C19 equatorial | 4.65 |

**CC[C@]1(C#C[C@]2(OC)O[C@@H]2NO)C[C@H]1NS(=O)(=O)[C@@H]1CCCNC1**

| conformer | shape | energy above the lowest (kcal/mol) |
| --- | --- | --- |
| 1 | C1-C2-C3-C4 63°; C5-C6-O7-C8 64°; O9-C10-N11-O12 158°; C10-N11-O12-H35 106°; C13-C14-N15-S16 168°; S16 on C19 axial; hydrogen bond O12-H···O17 1.80 Å | 0.00 |
| 2 | C1-C2-C3-C4 -61°; C5-C6-O7-C8 -71°; O9-C10-N11-O12 101°; C10-N11-O12-H35 -115°; C13-C14-N15-S16 -73°; S16 on C19 equatorial | 3.28 |
| 3 | C1-C2-C3-C4 -173°; C5-C6-O7-C8 -63°; O9-C10-N11-O12 79°; C10-N11-O12-H35 124°; C13-C14-N15-S16 161°; S16 on C19 equatorial | 3.49 |

**CC[C@]1(C#C[C@]2(OC)O[C@@H]2NO)C[C@@H]1NS(=O)(=O)[C@@H]1CCCNC1**

| conformer | shape | energy above the lowest (kcal/mol) |
| --- | --- | --- |
| 1 | C1-C2-C3-C4 67°; C5-C6-O7-C8 -64°; O9-C10-N11-O12 -171°; C10-N11-O12-H35 114°; C13-C14-N15-S16 -149°; S16 on C19 equatorial; hydrogen bond O12-H···O18 1.97 Å | 0.00 |
| 2 | C1-C2-C3-C4 -53°; C5-C6-O7-C8 -62°; O9-C10-N11-O12 68°; C10-N11-O12-H35 -53°; C13-C14-N15-S16 -158°; S16 on C19 equatorial | 2.85 |
| 3 | C1-C2-C3-C4 -49°; C5-C6-O7-C8 -59°; O9-C10-N11-O12 -32°; C10-N11-O12-H35 38°; C13-C14-N15-S16 168°; S16 on C19 equatorial; hydrogen bond O12-H···O9 2.20 Å | 3.30 |
| 4 | C1-C2-C3-C4 -52°; C5-C6-O7-C8 -60°; O9-C10-N11-O12 99°; C10-N11-O12-H35 -114°; C13-C14-N15-S16 -159°; S16 on C19 equatorial | 3.45 |
| 5 | C1-C2-C3-C4 64°; C5-C6-O7-C8 -62°; O9-C10-N11-O12 169°; C10-N11-O12-H35 119°; C13-C14-N15-S16 53°; S16 on C19 equatorial | 4.22 |

**C[C@H]1CN([Si](C)(C)C)Cc2nnncc21**

| conformer | shape | energy above the lowest (kcal/mol) |
| --- | --- | --- |
| 1 | C3-N4-Si5-C6 51° | 0.00 |
| 2 | C3-N4-Si5-C6 -50° | 0.59 |
| 3 | C3-N4-Si5-C6 65° | 0.84 |